# Calculated effects of one substituent (gas phase)

## Length of the C=O bond

substituent: molecule; length of the C=O bond (Å)
acetoxy: CC(=O)OCNC(=O)c1cccc(C(=O)O)c1; 1.216
methoxycarbonyl: COC(=O)CNC(=O)c1cccc(C(=O)O)c1; 1.222
dimethylamino: CN(C)CNC(=O)c1cccc(C(=O)O)c1; 1.220
amino: NCNC(=O)c1cccc(C(=O)O)c1; 1.223
tert-butyl: CC(C)(C)CNC(=O)c1cccc(C(=O)O)c1; 1.221

## Length of the C=S bond

substituent: molecule; length of the C=S bond (Å)
phenoxy: S=C(COc1ccccc1)OCBr; 1.621
hydroxy: OCC(=S)OCBr; 1.621
H: CC(=S)OCBr; 1.622
dimethylamino: CN(C)CC(=S)OCBr; 1.623
methylthio: CSCC(=S)OCBr; 1.625